# Enthalpies of homolysis, computed (isolated molecules, 298.15 K, machine-learned potential, ±1.8 kJ/mol)

## Oc1ccc(Cc2ccccc2)[nH]1

| bond | radicals formed | enthalpy of homolysis (kJ/mol) |
| --- | --- | --- |
| C-H | Oc1[c]cc(Cc2ccccc2)[nH]1 + [H] | 502 |
| C-H | Oc1c[c]c(Cc2ccccc2)[nH]1 + [H] | 499 |
| C-O | [OH] + [c]1ccc(Cc2ccccc2)[nH]1 | 483 |
| C-H | Oc1ccc(Cc2[c]cccc2)[nH]1 + [H] | 474 |
| C-H | Oc1ccc(Cc2cc[c]cc2)[nH]1 + [H] | 472 |
| C-H | Oc1ccc(Cc2c[c]ccc2)[nH]1 + [H] | 470 |
| C-C | Oc1cc[c][nH]1 + [CH2]c1ccccc1 | 416 |
| C-C | [CH2]c1ccc(O)[nH]1 + [c]1ccccc1 | 365 |
| C-H | Oc1ccc([CH]c2ccccc2)[nH]1 + [H] | 331 |
| N-H | OC1=CC=C(Cc2ccccc2)[N]1 + [H] | 327 |
| O-H | [O]c1ccc(Cc2ccccc2)[nH]1 + [H] | 278 |

## Oc1ccc(F)[nH]1

| bond | radicals formed | enthalpy of homolysis (kJ/mol) |
| --- | --- | --- |
| C-F | Oc1cc[c][nH]1 + [F] | 538 |
| C-H | Oc1c[c]c(F)[nH]1 + [H] | 507 |
| C-H | Oc1[c]cc(F)[nH]1 + [H] | 504 |
| C-O | [OH] + Fc1cc[c][nH]1 | 482 |
| N-H | OC1=CC=C(F)[N]1 + [H] | 300 |
| O-H | [O]c1ccc(F)[nH]1 + [H] | 274 |

## Oc1ccc(O)[nH]1

| bond | radicals formed | enthalpy of homolysis (kJ/mol) |
| --- | --- | --- |
| C-H | Oc1[c]cc(O)[nH]1 + [H] | 501 |
| C-O | [OH] + Oc1cc[c][nH]1 | 480 |
| N-H | OC1=CC=C(O)[N]1 + [H] | 281 |
| O-H | [O]c1ccc(O)[nH]1 + [H] | 262 |

## Oc1ccc(S)[nH]1

| bond | radicals formed | enthalpy of homolysis (kJ/mol) |
| --- | --- | --- |
| C-H | Oc1[c]cc(S)[nH]1 + [H] | 502 |
| C-H | Oc1c[c]c(S)[nH]1 + [H] | 501 |
| C-O | [OH] + Sc1cc[c][nH]1 | 483 |
| C-S | Oc1cc[c][nH]1 + [SH] | 403 |
| N-H | OC1=CC=C(S)[N]1 + [H] | 315 |
| S-H | Oc1ccc([S])[nH]1 + [H] | 286 |
| O-H | [O]c1ccc(S)[nH]1 + [H] | 285 |

## Sc1ccc(Cc2ccccc2)[nH]1

| bond | radicals formed | enthalpy of homolysis (kJ/mol) |
| --- | --- | --- |
| C-H | Sc1[c]cc(Cc2ccccc2)[nH]1 + [H] | 501 |
| C-H | Sc1c[c]c(Cc2ccccc2)[nH]1 + [H] | 498 |
| C-H | Sc1ccc(Cc2cc[c]cc2)[nH]1 + [H] | 473 |
| C-H | Sc1ccc(Cc2[c]cccc2)[nH]1 + [H] | 471 |
| C-H | Sc1ccc(Cc2c[c]ccc2)[nH]1 + [H] | 471 |
| C-C | Sc1cc[c][nH]1 + [CH2]c1ccccc1 | 414 |
| C-S | [SH] + [c]1ccc(Cc2ccccc2)[nH]1 | 401 |
| C-C | [CH2]c1ccc(S)[nH]1 + [c]1ccccc1 | 371 |
| N-H | SC1=CC=C(Cc2ccccc2)[N]1 + [H] | 357 |
| C-H | Sc1ccc([CH]c2ccccc2)[nH]1 + [H] | 335 |
| S-H | [S]c1ccc(Cc2ccccc2)[nH]1 + [H] | 293 |

## Sc1ccc(Cl)[nH]1

| bond | radicals formed | enthalpy of homolysis (kJ/mol) |
| --- | --- | --- |
| C-H | Sc1c[c]c(Cl)[nH]1 + [H] | 505 |
| C-H | Sc1[c]cc(Cl)[nH]1 + [H] | 502 |
| C-Cl | Sc1cc[c][nH]1 + [Cl] | 423 |
| C-S | [SH] + Clc1cc[c][nH]1 | 401 |
| N-H | SC1=CC=C(Cl)[N]1 + [H] | 347 |
| S-H | [S]c1ccc(Cl)[nH]1 + [H] | 297 |